Isomers, calculated (isolated molecules, 298.15 K, from a machine-learned potential, ±0.3 kcal/mol):

C14H22ClN5O

{"isomer": "CC(C)[C@H]1C[C@H](/N=N/c2cnccn2)CN[C@@H](Cl)[C@@H](O)C1", "delta_h_relative_to_the_lowest_isomer_listed_kcal_per_mol": 5.6}
{"isomer": "CC(C)[C@H]1C[C@H](/N=N/c2cnccn2)CN[C@H](Cl)[C@H](O)C1", "delta_h_relative_to_the_lowest_isomer_listed_kcal_per_mol": 3.7}
{"isomer": "CC(C)[C@H]1C[C@@H](/N=N/c2cnccn2)CN[C@@H](Cl)[C@H](O)C1", "delta_h_relative_to_the_lowest_isomer_listed_kcal_per_mol": 2.2}
{"isomer": "CC(C)[C@H]1C[C@H](/N=N/c2cnccn2)CN[C@@H](Cl)[C@H](O)C1", "delta_h_relative_to_the_lowest_isomer_listed_kcal_per_mol": 0.0}

C9H9NO4S

{"isomer": "O=C(O)C/C=N/OC(=O)Cc1cccs1", "delta_h_relative_to_the_lowest_isomer_listed_kcal_per_mol": 0.4}
{"isomer": "O=C(O)C/C=N\\OC(=O)Cc1cccs1", "delta_h_relative_to_the_lowest_isomer_listed_kcal_per_mol": 0.0}